Proton affinities (computed, gas phase, 298.15 K, from a machine-learned potential, ±0.5 kcal/mol)

O=C(Br)CF:

{"ion_formed": "[OH+]=C(Br)CF", "atom": "O", "proton_affinity_kcal_per_mol": 172.5}

O=C(Br)CO:

{"ion_formed": "OCC(=[OH+])Br", "atom": "O", "proton_affinity_kcal_per_mol": 180.2}
{"ion_formed": "O=C(Br)C[OH2+]", "atom": "O", "proton_affinity_kcal_per_mol": 175.4}

O=C(Br)COc1ccccc1:

{"ion_formed": "O=C(Br)C[OH+]c1ccccc1", "atom": "O", "proton_affinity_kcal_per_mol": 185.0}
{"ion_formed": "[OH+]=C(Br)COc1ccccc1", "atom": "O", "proton_affinity_kcal_per_mol": 183.0}

O=C(Br)C[N+](=O)[O-]:

{"ion_formed": "O=[N+]([O-])CC(=[OH+])Br", "atom": "O", "proton_affinity_kcal_per_mol": 165.1}

O=C(Br)C[SiH3]:

{"ion_formed": "[OH+]=C(Br)C[SiH3]", "atom": "O", "proton_affinity_kcal_per_mol": 184.3}

O=C(Br)Cc1ccc(C(F)(F)F)cc1:

{"ion_formed": "[OH+]=C(Br)Cc1ccc(C(F)(F)F)cc1", "atom": "O", "proton_affinity_kcal_per_mol": 180.8}

O=C(Br)Cc1ccc([N+](=O)[O-])cc1:

{"ion_formed": "O=[N+]([O-])c1ccc(CC(=[OH+])Br)cc1", "atom": "O", "proton_affinity_kcal_per_mol": 177.9}

O=C(Br)Cc1cccs1:

{"ion_formed": "[OH+]=C(Br)Cc1cccs1", "atom": "O", "proton_affinity_kcal_per_mol": 185.6}

O=C(Br)Cc1ccncc1:

{"ion_formed": "O=C(Br)Cc1cc[nH+]cc1", "atom": "N", "proton_affinity_kcal_per_mol": 221.3}
{"ion_formed": "[OH+]=C(Br)Cc1ccncc1", "atom": "O", "proton_affinity_kcal_per_mol": 180.3}

C#CCC(=O)C(=O)CC(N)=O:

{"ion_formed": "C#CCC(=O)C(=O)CC(N)=[OH+]", "atom": "O", "proton_affinity_kcal_per_mol": 211.0}

C#CCC(=O)C(=O)Cc1ccco1:

{"ion_formed": "C#CCC(=O)C(=[OH+])Cc1ccco1", "atom": "O", "proton_affinity_kcal_per_mol": 193.0}
{"ion_formed": "C#CCC(=[OH+])C(=O)Cc1ccco1", "atom": "O", "proton_affinity_kcal_per_mol": 192.6}

C#CCCC(=O)C(=O)CBr:

{"ion_formed": "C#CCCC(=[OH+])C(=O)CBr", "atom": "O", "proton_affinity_kcal_per_mol": 189.7}
{"ion_formed": "C#CCCC(=O)C(=[OH+])CBr", "atom": "O", "proton_affinity_kcal_per_mol": 188.8}